**Geometry (calculated, isolated molecules, Å, at the energy minimum)**

24
C9H13NO
N 1.4626 -0.6216 2.5600
H -2.1409 -0.1059 0.6618
H -2.5425 1.2886 -1.3519
C -1.3932 0.6480 0.3958
C 0.1026 -0.2145 2.2147
H 0.3251 -1.6998 -2.2220
C 0.3075 -1.1102 -0.1281
H 0.7317 0.8883 0.5002
O -1.8862 -0.7054 -2.7510
H -0.4250 -1.8940 0.0882
H -1.6100 1.5347 0.9934
C -1.5298 0.9893 -1.0926
H 1.2920 -1.5037 0.1159
H -0.8469 1.8065 -1.3370
H 1.5115 -0.9146 3.5259
H -0.5661 -1.0471 2.4460
H 2.0941 0.1632 2.4627
C 1.2764 0.1530 -2.0341
C 0.2304 -0.7880 -1.6330
H -0.2523 0.6505 2.7883
C -1.1491 -0.2005 -1.9369
C -0.0054 0.1095 0.7313
C 2.1278 0.9452 -2.3523
H 2.8855 1.6287 -2.6454
SMILES: C#C[C@H]1C[C@H](CN)CCC1=O

32
C15H16O
C 3.4442 -1.5795 0.2912
H -1.9529 -0.8032 0.5692
H 4.0082 -3.3160 1.4243
C 0.0744 -0.8274 -1.2897
H 4.4111 -1.1052 0.3838
C 0.9611 -2.7893 0.0334
C -0.2155 4.1811 -0.1748
C -2.6847 1.8654 0.7103
H -2.3363 0.4497 -1.6182
H 0.5277 4.9178 0.0046
H 0.4565 -0.4598 -2.2453
H -0.7328 -1.5286 -1.5176
H -0.4284 -0.6218 1.4216
H -2.9087 2.7747 -1.1945
H 2.6119 0.0174 -0.8721
H -1.0502 1.4492 -2.2908
C 3.2190 -2.8226 0.8750
C -0.4998 0.3560 -0.5049
C 1.1736 -1.5435 -0.5536
C -1.7344 1.0890 1.5836
H -2.2666 0.7646 2.4745
C -1.5091 1.1168 -1.3586
H -0.9224 1.7571 1.8803
C 1.9748 -3.4268 0.7432
O -3.8462 2.0562 0.9839
C -2.0924 2.3375 -0.6203
C -1.1513 -0.0935 0.8002
H 1.7919 -4.3939 1.1902
C 2.4289 -0.9481 -0.4162
H -0.0061 -3.2653 -0.0673
H 0.3241 1.0358 -0.2622
C -1.0698 3.3561 -0.3836
SMILES: C#C[C@H]1C[C@H](Cc2ccccc2)CCC1=O